Electron affinities of radicals (computed, gas phase, 298.15 K, ±2 kJ/mol):

radical: anion, electron affinity (kJ/mol)
C=C(C)C[N]C(=O)C(N)C(C)C: C=C(C)C[N-]C(=O)C(N)C(C)C, 289
C=C(C)CNC(=O)[C](N)C(C)C: C=C(C)CNC(=O)[C-](N)C(C)C, 111
C=C(C)CNC(=O)C([NH])C(C)C: C=C(C)CNC(=O)C([NH-])C(C)C, 164
COC[CH]C(=O)OCB(O)O: COC[CH-]C(=O)OCB(O)O, 222
COCCC(=O)OCB([O])O: COCCC(=O)OCB([O-])O, 341
C=CC(Cc1ccccc1)OC=C[N]C(C)=O: C=CC(Cc1ccccc1)OC=C[N-]C(C)=O, 224
[CH2]C(=O)NC=COC(C=C)Cc1ccccc1: C=CC(Cc1ccccc1)OC=CNC([CH2-])=O, 185
[NH]CC1CCCCC1N: [NH-]CC1CCCCC1N, 103
[NH]C1CCCCC1CN: [NH-]C1CCCCC1CN, 108
N#C[CH]PCCl: N#C[CH-]PCCl, 241
[CH2]C(=O)C1CCC(N)CC1C(F)(F)F: [CH2-]C(=O)C1CCC(N)CC1C(F)(F)F, 208
CC(=O)[C]1CCC(N)CC1C(F)(F)F: CC(=O)[C-]1CCC(N)CC1C(F)(F)F, 200
CC(=O)C1CCC([NH])CC1C(F)(F)F: CC(=O)C1CCC([NH-])CC1C(F)(F)F, 123
[NH]C(=O)CN(C=O)CC1CCC1: [NH-]C(=O)CN(C=O)CC1CCC1, 321
NC(=O)[CH]N(C=O)CC1CCC1: NC(=O)[CH-]N(C=O)CC1CCC1, 189
CCc1cccc([N]CC#N)c1: CCc1cccc([N-]CC#N)c1, 215
CCc1cccc(N[CH]C#N)c1: CCc1cccc(N[CH-]C#N)c1, 135